# Tautomeric equilibria (calculated, isolated molecules, 298.15 K, ±0.5 kcal/mol)

| tautomer A | tautomer B | ΔH (A to B) (kcal/mol) | ΔG (A to B) (kcal/mol) |
| --- | --- | --- | --- |
| C#Cc1ncc(NC(C)=O)cn1 | C#Cc1ncc(NC(=C)O)cn1 | 23.8 | 24.5 |
| CC(=O)Nc1cc(N(C)C)cc(CO)n1 | C=C(O)Nc1cc(N(C)C)cc(CO)n1 | 23.2 | 23.8 |
| CC(=O)Nc1cc(N(C)C)cc(CO)n1 | CC(=O)N=c1cc(N(C)C)cc(CO)[nH]1 | 10.2 | 10.0 |
| CC(=O)Nc1cc(N(C)C)cc(CO)n1 | C=C(O)N=c1cc(N(C)C)cc(CO)[nH]1 | 35.9 | 36.8 |
| CC(=O)Nc1cc(N(C)C)cc(CO)n1 | CC(O)=Nc1cc(N(C)C)cc(CO)n1 | 8.1 | 8.9 |
| COC(=S)Cc1ccc(F)cc1 | COC(S)=Cc1ccc(F)cc1 | 12.5 | 12.2 |
| COS(=O)(=O)OCC=O | COS(=O)(=O)OC=CO | 9.6 | 9.5 |
| CC(=O)NC(C)(C)CC(N)=O | C=C(O)NC(C)(C)CC(=N)O | 40.5 | 41.7 |
| CC(=O)NC(C)(C)CC(N)=O | CC(O)=NC(C)(C)CC(N)=O | 16.8 | 17.1 |
| CC(=O)NC(C)(C)CC(N)=O | CC(=O)NC(C)(C)CC(=N)O | 13.3 | 13.3 |
| CC(=O)NC(C)(C)CC(N)=O | CC(=O)NC(C)(C)C=C(N)O | 22.0 | 22.5 |